Proton affinities, computed (isolated molecules, 298.15 K, ±0.02 eV)

OCCc1c[nH]nn1:

{"ion_formed": "OCCc1c[nH]n[nH+]1", "atom": "N", "proton_affinity_ev": 9.731}
{"ion_formed": "OCCc1c[nH][nH+]n1", "atom": "N", "proton_affinity_ev": 9.022}

CCC1CCCC1SC:

{"ion_formed": "CCC1CCCC1[SH+]C", "atom": "S", "proton_affinity_ev": 9.016}

C=C(O)CC(C)C:

{"ion_formed": "C=C([OH2+])CC(C)C", "atom": "O", "proton_affinity_ev": 7.875}

O=C(O)C1CCCC1O:

{"ion_formed": "OC(=[OH+])C1CCCC1O", "atom": "O", "proton_affinity_ev": 8.963}

N#Cc1cc(Br)no1:

{"ion_formed": "N#Cc1cc(Br)[nH+]o1", "atom": "N", "proton_affinity_ev": 8.125}
{"ion_formed": "[NH+]#Cc1cc(Br)no1", "atom": "N", "proton_affinity_ev": 7.628}

CCc1cncnn1:

{"ion_formed": "CCc1cnc[nH+]n1", "atom": "N", "proton_affinity_ev": 9.246}
{"ion_formed": "CCc1cncn[nH+]1", "atom": "N", "proton_affinity_ev": 9.210}
{"ion_formed": "CCc1c[nH+]cnn1", "atom": "N", "proton_affinity_ev": 8.792}

FC(F)C1COC1:

{"ion_formed": "FC(F)C1C[OH+]C1", "atom": "O", "proton_affinity_ev": 8.256}

C=CCCCCC(=O)O:

{"ion_formed": "C=CCCCCC(O)=[OH+]", "atom": "O", "proton_affinity_ev": 8.691}